Conformers, computed (isolated molecules, atoms numbered as in the SMILES, hydrogens last, ±0.1 kcal/mol):

**CSc1[nH]cnc1P(C)C**

conformer,shape,ΔE (kcal/mol)
1,C1-S2-C3-N4 109°; N6-C7-P8-C9 58°,0.00
2,C1-S2-C3-N4 -85°; N6-C7-P8-C9 -123°,2.99

**CSc1[nH]nc(S(C)(=O)=O)c1C[C@H]1CCCCOC1**

conformer,shape,ΔE (kcal/mol)
1,C1-S2-C3-N4 89°; N5-C6-S7-C8 23°; C6-C11-C12-C13 -57°; C11-C12-C13-C14 -180°,0.00
2,C1-S2-C3-N4 82°; N5-C6-S7-C8 25°; C6-C11-C12-C13 -64°; C11-C12-C13-C14 178°,1.55
3,C1-S2-C3-N4 -99°; N5-C6-S7-C8 28°; C6-C11-C12-C13 -65°; C11-C12-C13-C14 -179°,1.61
4,C1-S2-C3-N4 -97°; N5-C6-S7-C8 33°; C6-C11-C12-C13 -99°; C11-C12-C13-C14 66°,2.32
5,C1-S2-C3-N4 98°; N5-C6-S7-C8 6°; C6-C11-C12-C13 114°; C11-C12-C13-C14 180°,3.60